# Electron affinities of radicals, computed (isolated molecules, 298.15 K, ±0.02 eV)

radical: anion | electron affinity (eV)
- CN(C[N+](=O)[O-])C(=O)[CH]CN: CN(C[N+](=O)[O-])C(=O)[CH-]CN | 2.238
- CN(C[N+](=O)[O-])C(=O)CC[NH]: CN(C[N+](=O)[O-])C(=O)CC[NH-] | 1.440
- CN(C[N+](=O)[O-])C(=O)[CH]CO: CN(C[N+](=O)[O-])C(=O)[CH-]CO | 2.428
- CN(C[N+](=O)[O-])C(=O)CC[O]: CN(C[N+](=O)[O-])C(=O)CC[O-] | 2.691